Calculated enthalpies of homolysis (gas phase, 298.15 K, some bonds left out, machine-learned potential, ±0.5 kcal/mol)

O=C1OC(CO)CC1C1CC1

| bond | radicals formed | enthalpy of homolysis (kcal/mol) |
| --- | --- | --- |
| C-H | O=C1OC(CO)C[C]1C1CC1 + [H] | 87.6 |
| C-C | O=C1O[CH]CC1C1CC1 + [CH2]O | 87.6 |
| C-C | O=C1[CH]CC(CO)O1 + [CH]1CC1 | 93.1 |
| C-H | O=C1OC([CH]O)CC1C1CC1 + [H] | 95.5 |
| C-O | [CH2]C1CC(C2CC2)C(=O)O1 + [OH] | 96.4 |
| C-H | O=C1O[C](CO)CC1C1CC1 + [H] | 97.0 |
| C-H | O=C1OC(CO)[CH]C1C1CC1 + [H] | 99.9 |
| C-H | O=C1OC(CO)CC1[C]1CC1 + [H] | 105.8 |
| O-H | [O]CC1CC(C2CC2)C(=O)O1 + [H] | 107.4 |
| C-H | O=C1OC(CO)CC1C1[CH]C1 + [H] | 109.0 |

CC(=O)Nc1cnc(S)cn1

| bond | radicals formed | enthalpy of homolysis (kcal/mol) |
| --- | --- | --- |
| S-H | CC(=O)Nc1cnc([S])cn1 + [H] | 83.3 |
| C-N | C[C]=O + [NH]c1cnc(S)cn1 | 83.7 |
| C-S | CC(=O)Nc1cn[c]cn1 + [SH] | 85.3 |
| C-C | [CH3] + O=[C]Nc1cnc(S)cn1 | 89.3 |
| C-H | [CH2]C(=O)Nc1cnc(S)cn1 + [H] | 97.9 |
| N-H | CC(=O)[N]c1cnc(S)cn1 + [H] | 101.1 |
| C-H | CC(=O)Nc1cnc(S)[c]n1 + [H] | 108.0 |
| C-H | CC(=O)Nc1[c]nc(S)cn1 + [H] | 109.5 |
| C-N | CC([NH])=O + Sc1cn[c]cn1 | 110.6 |

CS(=O)(=O)C1CC(C#N)CCC1=O

| bond | radicals formed | enthalpy of homolysis (kcal/mol) |
| --- | --- | --- |
| C-S | C[S](=O)=O + N#CC1C[CH]C(=O)CC1 | 62.6 |
| C-S | [CH3] + N#CC1CCC(=O)C([S](=O)=O)C1 | 74.3 |
| C-H | CS(=O)(=O)C1CC(C#N)C[CH]C1=O + [H] | 91.2 |
| C-H | CS(=O)(=O)C1C[C](C#N)CCC1=O + [H] | 91.8 |
| C-H | CS(=O)(=O)[C]1CC(C#N)CCC1=O + [H] | 94.7 |
| C-H | CS(=O)(=O)C1[CH]C(C#N)CCC1=O + [H] | 98.7 |
| C-H | CS(=O)(=O)C1CC(C#N)[CH]CC1=O + [H] | 100.1 |
| C-H | [CH2]S(=O)(=O)C1CC(C#N)CCC1=O + [H] | 104.8 |
| C-C | CS(=O)(=O)C1C[CH]CCC1=O + [C]#N | 118.8 |

COC(=O)C1CCCC(C=O)N1

| bond | radicals formed | enthalpy of homolysis (kcal/mol) |
| --- | --- | --- |
| C-C | COC(=O)C1CCC[CH]N1 + [CH]=O | 75.7 |
| C-C | CO[C]=O + O=CC1CCC[CH]N1 | 86.5 |
| C-H | COC(=O)C1CCCC([C]=O)N1 + [H] | 88.2 |
| N-H | COC(=O)C1CCCC(C=O)[N]1 + [H] | 96.9 |
| C-H | [CH2]OC(=O)C1CCCC(C=O)N1 + [H] | 99.6 |
| C-H | COC(=O)C1C[CH]CC(C=O)N1 + [H] | 99.7 |
| C-O | C[O] + O=[C]C1CCCC(C=O)N1 | 100.5 |
| C-H | COC(=O)C1[CH]CCC(C=O)N1 + [H] | 100.9 |

CSCC(=O)c1cccc(N)c1

| bond | radicals formed | enthalpy of homolysis (kcal/mol) |
| --- | --- | --- |
| C-S | C[S] + [CH2]C(=O)c1cccc(N)c1 | 67.3 |
| C-S | [CH3] + Nc1cccc(C(=O)C[S])c1 | 75.1 |
| C-C | [CH2]SC + Nc1cccc([C]=O)c1 | 76.4 |
| C-H | CS[CH]C(=O)c1cccc(N)c1 + [H] | 83.9 |
| N-H | CSCC(=O)c1cccc([NH])c1 + [H] | 92.0 |
| C-H | [CH2]SCC(=O)c1cccc(N)c1 + [H] | 94.4 |
| C-C | CSC[C]=O + Nc1c[c]ccc1 | 98.6 |
| C-N | CSCC(=O)c1c[c]ccc1 + [NH2] | 104.5 |
| C-H | CSCC(=O)c1[c]c(N)ccc1 + [H] | 112.3 |
| C-H | CSCC(=O)c1[c]ccc(N)c1 + [H] | 112.5 |
| C-H | CSCC(=O)c1c[c]cc(N)c1 + [H] | 112.7 |
| C-H | CSCC(=O)c1cc[c]c(N)c1 + [H] | 113.3 |

Nc1ccc(C=Cc2ccc(F)cc2)cc1

| bond | radicals formed | enthalpy of homolysis (kcal/mol) |
| --- | --- | --- |
| N-H | [NH]c1ccc(C=Cc2ccc(F)cc2)cc1 + [H] | 88.0 |
| C-H | Nc1ccc([C]=Cc2ccc(F)cc2)cc1 + [H] | 103.1 |
| C-H | Nc1ccc(C=[C]c2ccc(F)cc2)cc1 + [H] | 104.1 |
| C-N | [NH2] + Fc1ccc(C=Cc2cc[c]cc2)cc1 | 104.7 |
| C-H | Nc1c[c]c(C=Cc2ccc(F)cc2)cc1 + [H] | 111.8 |
| C-H | Nc1ccc(C=Cc2[c]cc(F)cc2)cc1 + [H] | 112.1 |
| C-H | Nc1[c]cc(C=Cc2ccc(F)cc2)cc1 + [H] | 113.0 |
| C-H | Nc1ccc(C=Cc2c[c]c(F)cc2)cc1 + [H] | 114.9 |
| C-C | [CH]=Cc1ccc(N)cc1 + Fc1cc[c]cc1 | 117.8 |
| C-C | Nc1cc[c]cc1 + [CH]=Cc1ccc(F)cc1 | 118.2 |
| C-F | Nc1ccc(C=Cc2cc[c]cc2)cc1 + [F] | 126.7 |

CSC1(C=O)CCC1

| bond | radicals formed | enthalpy of homolysis (kcal/mol) |
| --- | --- | --- |
| C-S | C[S] + O=C[C]1CCC1 | 66.0 |
| C-S | [CH3] + O=CC1([S])CCC1 | 74.6 |
| C-C | CS[C]1CCC1 + [CH]=O | 79.4 |
| C-H | CSC1([C]=O)CCC1 + [H] | 90.3 |
| C-H | [CH2]SC1(C=O)CCC1 + [H] | 94.9 |
| C-H | CSC1(C=O)[CH]CC1 + [H] | 99.8 |
| C-H | CSC1(C=O)C[CH]C1 + [H] | 100.3 |

CC(=O)CNC(=O)NCCc1ccccc1

| bond | radicals formed | enthalpy of homolysis (kcal/mol) |
| --- | --- | --- |
| C-C | [CH2]NC(=O)NCC(C)=O + [CH2]c1ccccc1 | 73.3 |
| C-C | C[C]=O + [CH2]NC(=O)NCCc1ccccc1 | 78.9 |
| C-H | CC(=O)[CH]NC(=O)NCCc1ccccc1 + [H] | 80.0 |
| C-C | [CH3] + O=[C]CNC(=O)NCCc1ccccc1 | 86.8 |
| C-N | [CH2]C(C)=O + [NH]C(=O)NCCc1ccccc1 | 86.9 |
| C-H | CC(=O)CNC(=O)NC[CH]c1ccccc1 + [H] | 90.3 |
| C-N | CC(=O)CNC([NH])=O + [CH2]Cc1ccccc1 | 93.7 |
| C-H | CC(=O)CNC(=O)N[CH]Cc1ccccc1 + [H] | 94.7 |
| C-N | CC(=O)C[NH] + O=[C]NCCc1ccccc1 | 96.0 |
| C-N | CC(=O)CN[C]=O + [NH]CCc1ccccc1 | 96.5 |
| C-H | [CH2]C(=O)CNC(=O)NCCc1ccccc1 + [H] | 96.5 |
| N-H | CC(=O)C[N]C(=O)NCCc1ccccc1 + [H] | 103.5 |
| N-H | CC(=O)CNC(=O)[N]CCc1ccccc1 + [H] | 104.1 |
| C-C | [CH2]CNC(=O)NCC(C)=O + [c]1ccccc1 | 105.2 |
| C-H | CC(=O)CNC(=O)NCCc1c[c]ccc1 + [H] | 112.4 |
| C-H | CC(=O)CNC(=O)NCCc1cc[c]cc1 + [H] | 112.7 |
| C-H | CC(=O)CNC(=O)NCCc1[c]cccc1 + [H] | 112.9 |